## Conformers of Clc1ccc(/C=C/C=C/C=C\[C@@H]2CO2)cc1 (computed, gas phase, atoms numbered as in the SMILES, hydrogens last, ±0.1 kcal/mol)

conformer: shape | relative energy (kcal/mol)
- 1: C4-C5-C6-C7 3°; C6-C7-C8-C9 -180°; C8-C9-C10-C11 179°; C10-C11-C12-C13 76° | 0.00
- 2: C4-C5-C6-C7 -1°; C6-C7-C8-C9 -179°; C8-C9-C10-C11 180°; C10-C11-C12-C13 79° | 0.01
- 3: C4-C5-C6-C7 7°; C6-C7-C8-C9 -179°; C8-C9-C10-C11 -38°; C10-C11-C12-C13 179° | 2.18
- 4: C4-C5-C6-C7 -173°; C6-C7-C8-C9 19°; C8-C9-C10-C11 180°; C10-C11-C12-C13 67° | 3.17